Calculated conformers (gas phase, atoms numbered as in the SMILES, hydrogens last, ±0.1 kcal/mol)

C#C[C@@H](CCO)C(=O)NCC=C:

{"conformer": "1", "shape": "C2-C3-C4-C5 176°; C3-C4-C5-O6 48°; C4-C5-O6-H19 -80°; C2-C3-C7-O8 160°; C3-C7-N9-C10 -176°; hydrogen bond O6-H···O8 2.01 Å", "energy_above_the_lowest_kcal_per_mol": 0.00}
{"conformer": "2", "shape": "C2-C3-C4-C5 60°; C3-C4-C5-O6 56°; C4-C5-O6-H19 42°; C2-C3-C7-O8 -170°; C3-C7-N9-C10 -172°; hydrogen bond O6-H···O8 2.29 Å", "energy_above_the_lowest_kcal_per_mol": 0.41}
{"conformer": "3", "shape": "C2-C3-C4-C5 -167°; C3-C4-C5-O6 -80°; C4-C5-O6-H19 67°; C2-C3-C7-O8 165°; C3-C7-N9-C10 -179°; hydrogen bond O6-H···O8 1.87 Å", "energy_above_the_lowest_kcal_per_mol": 0.65}
{"conformer": "4", "shape": "C2-C3-C4-C5 -167°; C3-C4-C5-O6 -79°; C4-C5-O6-H19 67°; C2-C3-C7-O8 163°; C3-C7-N9-C10 -179°; hydrogen bond O6-H···O8 1.88 Å", "energy_above_the_lowest_kcal_per_mol": 0.67}
{"conformer": "5", "shape": "C2-C3-C4-C5 71°; C3-C4-C5-O6 92°; C4-C5-O6-H19 -39°; C2-C3-C7-O8 -161°; C3-C7-N9-C10 177°; hydrogen bond O6-H···O8 1.94 Å", "energy_above_the_lowest_kcal_per_mol": 2.25}

CSc1ccc(CO)s1:

{"conformer": "1", "shape": "C1-S2-C3-C4 115°; C5-C6-C7-O8 131°; C6-C7-O8-H17 -53°", "energy_above_the_lowest_kcal_per_mol": 0.00}
{"conformer": "2", "shape": "C1-S2-C3-C4 -101°; C5-C6-C7-O8 123°; C6-C7-O8-H17 -53°", "energy_above_the_lowest_kcal_per_mol": 0.04}
{"conformer": "3", "shape": "C1-S2-C3-C4 -96°; C5-C6-C7-O8 -63°; C6-C7-O8-H17 -52°", "energy_above_the_lowest_kcal_per_mol": 0.75}
{"conformer": "4", "shape": "C1-S2-C3-C4 99°; C5-C6-C7-O8 -10°; C6-C7-O8-H17 174°", "energy_above_the_lowest_kcal_per_mol": 1.79}
{"conformer": "5", "shape": "C1-S2-C3-C4 101°; C5-C6-C7-O8 13°; C6-C7-O8-H17 -174°", "energy_above_the_lowest_kcal_per_mol": 1.82}

17
CSc1ccc(CO)s1 conformer 1, 0.00 kcal/mol
C 1.8051 -2.8865 0.7455
S 2.3474 -1.2220 1.1984
C 0.9476 -0.2907 0.7269
C 0.1083 0.4077 1.5535
C -0.8828 1.1327 0.8391
C -0.7966 0.9666 -0.5162
C -1.7000 1.5311 -1.5646
O -0.9993 2.1658 -2.6211
S 0.5294 -0.0488 -0.9320
H 0.9108 -3.1587 1.2992
H 1.6229 -2.9534 -0.3234
H 2.6193 -3.5564 1.0134
H 0.2135 0.4004 2.6275
H -1.6424 1.7421 1.3067
H -2.2812 0.7432 -2.0401
H -2.3997 2.2166 -1.0783
H -0.4023 2.8102 -2.2344

17
CSc1ccc(CO)s1 conformer 2, 0.04 kcal/mol
C -1.2579 2.8838 -1.2801
S -2.0311 2.1395 0.1763
C -1.1036 0.6631 0.2960
C -1.4788 -0.5901 -0.1105
C -0.4791 -1.5661 0.1414
C 0.6392 -1.0486 0.7387
C 1.8727 -1.7901 1.1432
O 3.0549 -1.2745 0.5521
S 0.4698 0.6417 1.0056
H -1.3626 2.2278 -2.1397
H -0.2089 3.0939 -1.0901
H -1.7850 3.8169 -1.4667
H -2.4332 -0.7879 -0.5736
H -0.5758 -2.6132 -0.1065
H 2.0357 -1.7203 2.2171
H 1.7292 -2.8451 0.8931
H 2.9144 -1.2309 -0.3965

17
CSc1ccc(CO)s1 conformer 3, 0.75 kcal/mol
C -3.1747 0.7632 1.3076
S -2.0533 -0.4570 2.0338
C -0.7744 -0.4472 0.8435
C -0.5984 -1.3063 -0.2124
C 0.5522 -1.0043 -0.9821
C 1.2434 0.0808 -0.5083
C 2.5201 0.6582 -1.0388
O 3.6099 -0.2474 -0.9506
S 0.4896 0.7215 0.8944
H -2.6735 1.7211 1.1994
H -3.5413 0.4173 0.3451
H -4.0077 0.8678 1.9999
H -1.2810 -2.1171 -0.4163
H 0.8702 -1.5646 -1.8488
H 2.7464 1.5951 -0.5228
H 2.4141 0.8803 -2.0988
H 3.6585 -0.5612 -0.0448

17
CSc1ccc(CO)s1 conformer 4, 1.79 kcal/mol
C 3.1485 1.0722 1.2539
S 2.1747 -0.1879 2.1120
C 0.8464 -0.3703 0.9944
C 0.6697 -1.3404 0.0459
C -0.5407 -1.1902 -0.6844
C -1.2680 -0.1062 -0.2821
C -2.5881 0.3542 -0.8128
O -2.8748 -0.4001 -1.9770
S -0.4865 0.7314 0.9988
H 2.5734 1.9871 1.1407
H 3.4708 0.7055 0.2832
H 4.0183 1.2667 1.8781
H 1.3908 -2.1270 -0.1152
H -0.8672 -1.8430 -1.4777
H -3.3623 0.2044 -0.0545
H -2.5431 1.4234 -1.0404
H -3.7620 -0.1798 -2.2629

c1ccc(/N=N/[C@@H]2NCCCCCO2)cc1:

{"conformer": "1", "shape": "C3-C4-N5-N6 6°; N5-N6-C7-N8 -111°", "energy_above_the_lowest_kcal_per_mol": 0.00}
{"conformer": "2", "shape": "C3-C4-N5-N6 171°; N5-N6-C7-N8 -117°", "energy_above_the_lowest_kcal_per_mol": 0.10}
{"conformer": "3", "shape": "C3-C4-N5-N6 -171°; N5-N6-C7-N8 -123°", "energy_above_the_lowest_kcal_per_mol": 0.48}
{"conformer": "4", "shape": "C3-C4-N5-N6 7°; N5-N6-C7-N8 -127°", "energy_above_the_lowest_kcal_per_mol": 2.05}
{"conformer": "5", "shape": "C3-C4-N5-N6 176°; N5-N6-C7-N8 -75°", "energy_above_the_lowest_kcal_per_mol": 3.37}

C=C(CO/C=C/[C@@H]1CO1)C(N)=O:

{"conformer": "1", "shape": "C1-C2-C3-O4 -131°; C2-C3-O4-C5 75°; C3-O4-C5-C6 1°; C5-C6-C7-C8 74°; C1-C2-C10-N11 177°", "energy_above_the_lowest_kcal_per_mol": 0.00}
{"conformer": "2", "shape": "C1-C2-C3-O4 121°; C2-C3-O4-C5 -68°; C3-O4-C5-C6 176°; C5-C6-C7-C8 72°; C1-C2-C10-N11 -169°", "energy_above_the_lowest_kcal_per_mol": 0.16}
{"conformer": "3", "shape": "C1-C2-C3-O4 -4°; C2-C3-O4-C5 179°; C3-O4-C5-C6 0°; C5-C6-C7-C8 72°; C1-C2-C10-N11 22°", "energy_above_the_lowest_kcal_per_mol": 0.19}
{"conformer": "4", "shape": "C1-C2-C3-O4 4°; C2-C3-O4-C5 -179°; C3-O4-C5-C6 1°; C5-C6-C7-C8 74°; C1-C2-C10-N11 -19°", "energy_above_the_lowest_kcal_per_mol": 0.23}
{"conformer": "5", "shape": "C1-C2-C3-O4 -119°; C2-C3-O4-C5 -173°; C3-O4-C5-C6 -165°; C5-C6-C7-C8 72°; C1-C2-C10-N11 167°", "energy_above_the_lowest_kcal_per_mol": 1.13}

C=C(CO/C=C\[C@@H]1CO1)C(N)=O:

{"conformer": "1", "shape": "C1-C2-C3-O4 123°; C2-C3-O4-C5 -68°; C3-O4-C5-C6 -166°; C5-C6-C7-C8 -149°; C1-C2-C10-N11 -171°", "energy_above_the_lowest_kcal_per_mol": 0.00}
{"conformer": "2", "shape": "C1-C2-C3-O4 123°; C2-C3-O4-C5 -69°; C3-O4-C5-C6 178°; C5-C6-C7-C8 -149°; C1-C2-C10-N11 -171°", "energy_above_the_lowest_kcal_per_mol": 0.04}
{"conformer": "3", "shape": "C1-C2-C3-O4 118°; C2-C3-O4-C5 179°; C3-O4-C5-C6 -158°; C5-C6-C7-C8 115°; C1-C2-C10-N11 -168°; hydrogen bond N11-H···O9 2.16 Å", "energy_above_the_lowest_kcal_per_mol": 0.57}
{"conformer": "4", "shape": "C1-C2-C3-O4 2°; C2-C3-O4-C5 80°; C3-O4-C5-C6 -163°; C5-C6-C7-C8 -155°; C1-C2-C10-N11 23°", "energy_above_the_lowest_kcal_per_mol": 0.64}
{"conformer": "5", "shape": "C1-C2-C3-O4 -105°; C2-C3-O4-C5 -81°; C3-O4-C5-C6 136°; C5-C6-C7-C8 18°; C1-C2-C10-N11 48°; hydrogen bond N11-H···O9 2.20 Å", "energy_above_the_lowest_kcal_per_mol": 1.46}

COC(=O)[C@@H](O)/C=C\F:

{"conformer": "1", "shape": "C1-O2-C3-O4 -1°; O2-C3-C5-O6 174°; C3-C5-O6-H14 4°; C3-C5-C7-C8 108°; hydrogen bond O6-H···O4 2.04 Å", "energy_above_the_lowest_kcal_per_mol": 0.00}
{"conformer": "2", "shape": "C1-O2-C3-O4 -6°; O2-C3-C5-O6 162°; C3-C5-O6-H14 22°; C3-C5-C7-C8 -9°; hydrogen bond O6-H···O4 2.11 Å", "energy_above_the_lowest_kcal_per_mol": 1.20}
{"conformer": "3", "shape": "C1-O2-C3-O4 -2°; O2-C3-C5-O6 164°; C3-C5-O6-H14 29°; C3-C5-C7-C8 -79°; hydrogen bond O6-H···O4 2.19 Å", "energy_above_the_lowest_kcal_per_mol": 2.18}
{"conformer": "4", "shape": "C1-O2-C3-O4 0°; O2-C3-C5-O6 37°; C3-C5-O6-H14 -42°; C3-C5-C7-C8 112°", "energy_above_the_lowest_kcal_per_mol": 2.94}
{"conformer": "5", "shape": "C1-O2-C3-O4 4°; O2-C3-C5-O6 -37°; C3-C5-O6-H14 52°; C3-C5-C7-C8 -5°", "energy_above_the_lowest_kcal_per_mol": 3.23}

16
COC(=O)[C@@H](O)/C=C\F conformer 1, 0.00 kcal/mol
C 0.6539 1.5058 -2.0358
O -0.0569 0.7406 -1.0515
C 0.5673 -0.3575 -0.6442
O 1.6401 -0.7330 -1.0509
C -0.2225 -1.1174 0.4103
O 0.4299 -2.3314 0.6834
C -0.3512 -0.2989 1.6606
C -1.4708 0.2786 2.0675
F -2.6087 0.1936 1.3619
H 0.0404 2.3789 -2.2204
H 1.6296 1.7912 -1.6536
H 0.7791 0.9222 -2.9435
H -1.2155 -1.3078 -0.0008
H 1.2444 -2.3223 0.1643
H 0.5276 -0.1974 2.2809
H -1.5867 0.8549 2.9718

16
COC(=O)[C@@H](O)/C=C\F conformer 2, 1.20 kcal/mol
C -0.7486 -1.4077 1.9562
O -0.6014 -1.1173 0.5592
C -0.7666 0.1619 0.2428
O -1.1196 1.0262 1.0047
C -0.4753 0.4323 -1.2216
O -1.0400 1.6691 -1.5875
C 0.9949 0.4099 -1.5467
C 2.0229 0.3467 -0.7139
F 1.8826 0.2523 0.6186
H -0.5532 -2.4686 2.0535
H -1.7554 -1.1674 2.2859
H -0.0301 -0.8272 2.5285
H -0.9682 -0.3473 -1.8046
H -1.1414 2.1667 -0.7662
H 1.2404 0.5043 -2.5948
H 3.0589 0.3662 -1.0141

16
COC(=O)[C@@H](O)/C=C\F conformer 3, 2.18 kcal/mol
C -2.2437 1.3837 -0.5082
O -1.2100 0.4482 -0.8478
C -0.0111 0.7384 -0.3418
O 0.2396 1.7114 0.3211
C 1.0163 -0.3342 -0.6711
O 2.3060 0.1616 -0.4479
C 0.6933 -1.5790 0.1250
C 0.9889 -1.7511 1.4055
F 1.5928 -0.8022 2.1335
H -3.1326 1.0298 -1.0162
H -2.3940 1.3986 0.5678
H -1.9743 2.3797 -0.8476
H 0.9273 -0.5706 -1.7307
H 2.2338 0.8208 0.2518
H 0.1814 -2.3908 -0.3697
H 0.7864 -2.6441 1.9762

16
COC(=O)[C@@H](O)/C=C\F conformer 4, 2.94 kcal/mol
C 0.9259 2.0755 -1.7976
O 0.9898 0.7904 -1.1643
C -0.0117 0.5435 -0.3020
O -0.9022 1.3141 -0.0704
C 0.1233 -0.8613 0.2776
O 1.4780 -1.2032 0.5034
C -0.6097 -0.9796 1.5696
C -1.6942 -1.7175 1.7398
F -2.2410 -2.4223 0.7359
H 1.7844 2.1197 -2.4568
H 0.9715 2.8618 -1.0496
H 0.0006 2.1682 -2.3591
H -0.3306 -1.5331 -0.4584
H 1.9830 -0.8931 -0.2530
H -0.2276 -0.4366 2.4210
H -2.2396 -1.8265 2.6637